Computed reaction enthalpies from bond strengths (gas phase, 298.15 K, bond dissociation enthalpies in kJ/mol, machine-learned potential, ±2 kJ/mol):

CC(C)CCCC#N + chlorine (ClCl) -> N#CCCCCl + CC(C)Cl; broken C-C in CC(C)CCCC#N 367, Cl-Cl in chlorine (ClCl) 242; formed C-Cl in N#CCCCCl 356, C-Cl in CC(C)Cl 357; ΔH 609 - 713 = -104 kJ/mol